**Geometry, calculated (isolated molecules, Å, at the energy minimum)**

CP(C)[C@@H]1CCCCC[C@@H](/C=N\[C@H]2CO2)N1, C12H23N2OP:

39
C12H23N2OP
C 2.1464 0.1288 -2.3110
P 1.9418 -1.5551 -1.5997
C 3.1086 -1.4003 -0.1956
C 0.3196 -1.3932 -0.6734
C -0.8427 -1.5110 -1.6640
C -2.1794 -1.9293 -1.0569
C -2.7548 -1.0222 0.0313
C -2.7993 0.4672 -0.3405
C -1.6943 1.3239 0.2750
C -0.2533 1.0053 -0.1549
C 0.6366 2.1584 0.2795
N 1.3393 2.3186 1.3261
C 1.3667 1.3572 2.3703
C 0.8189 1.7085 3.6741
O 0.1590 0.7418 2.8327
N 0.2691 -0.2807 0.2737
H 3.0987 0.1626 -2.8399
H 2.1504 0.9030 -1.5428
H 1.3596 0.3344 -3.0369
H 3.0566 -2.2918 0.4291
H 2.8700 -0.5237 0.4068
H 4.1242 -1.3167 -0.5814
H 0.3162 -2.3019 -0.0603
H -0.9604 -0.5728 -2.2111
H -0.5652 -2.2534 -2.4160
H -2.9079 -1.9885 -1.8703
H -2.0828 -2.9430 -0.6591
H -2.2031 -1.1473 0.9646
H -3.7677 -1.3705 0.2402
H -3.7474 0.8886 -0.0030
H -2.7950 0.5770 -1.4290
H -1.8907 2.3724 0.0308
H -1.7343 1.2454 1.3633
H -0.2150 1.0334 -1.2457
H 0.6722 2.9874 -0.4288
H 2.2178 0.6890 2.3174
H 0.2963 2.6517 3.7684
H 1.2510 1.3013 4.5784
H -0.1260 -0.5545 1.1582

Rotational constants (GHz): 0.529, 0.432, 0.297

CP(C)[C@@H]1CCCCC[C@]1(NC(=O)c1ccccc1)C(N)=O, C17H25N2O2P:

47
C17H25N2O2P
C -0.3687 -1.8423 -3.2184
P -1.2277 -0.8662 -1.9215
C -2.7645 -1.8555 -1.7733
C -0.2095 -1.3993 -0.4437
C -0.2102 -2.8990 -0.1184
C 1.1992 -3.4316 0.1466
C 1.8371 -2.9722 1.4536
C 1.7790 -1.4693 1.7248
C 0.3636 -0.9700 2.0167
C -0.4337 -0.4839 0.7945
N 0.0072 0.8457 0.3799
C 0.0366 1.9615 1.1551
O -0.3213 1.9776 2.3228
C 0.5246 3.2027 0.4681
C 1.0412 4.2166 1.2733
C 1.5061 5.3934 0.7022
C 1.4394 5.5737 -0.6765
C 0.9036 4.5752 -1.4815
C 0.4497 3.3900 -0.9129
C -1.9322 -0.5131 1.1608
N -2.6944 0.5204 0.7284
O -2.4132 -1.4810 1.7229
H -0.9107 -1.7202 -4.1560
H 0.6400 -1.4561 -3.3633
H -0.3125 -2.9066 -2.9870
H -3.3412 -1.7110 -2.6869
H -2.5656 -2.9196 -1.6503
H -3.3600 -1.5060 -0.9334
H 0.8036 -1.1475 -0.7845
H -0.6184 -3.4541 -0.9634
H -0.8759 -3.0956 0.7228
H 1.8371 -3.1332 -0.6921
H 1.1738 -4.5236 0.1379
H 2.8777 -3.3039 1.4661
H 1.3409 -3.4779 2.2866
H 2.3973 -1.2604 2.5988
H 2.2308 -0.9068 0.9017
H 0.3856 -0.1432 2.7227
H -0.2131 -1.7655 2.4857
H 0.2913 0.9442 -0.5791
H 1.0655 4.0625 2.3424
H 1.9149 6.1719 1.3303
H 1.7949 6.4925 -1.1207
H 0.8308 4.7196 -2.5499
H 0.0085 2.6374 -1.5549
H -3.6383 0.5460 1.0711
H -2.2689 1.3838 0.4518

Rotational constants (GHz): 0.393, 0.173, 0.158

CP(C)[C@@H]1CCCCC[C@@H]1C(F)(F)F, C10H18F3P:

32
C10H18F3P
C -0.8622 2.3730 1.5686
P -0.6947 1.5474 -0.0672
C -2.4692 1.6262 -0.5389
C -0.5401 -0.2247 0.5253
C 0.5383 -0.3638 1.6147
C 1.9572 0.0484 1.2322
C 2.5618 -0.6624 0.0200
C 1.9736 -0.2037 -1.3146
C 0.6415 -0.8441 -1.7283
C -0.2632 -1.2785 -0.5720
C -1.5238 -1.9070 -1.1273
F -2.2405 -1.0786 -1.8995
F -2.3435 -2.3353 -0.1556
F -1.2341 -2.9784 -1.8812
H -1.5674 1.8557 2.2225
H -1.2290 3.3840 1.3918
H 0.1008 2.4512 2.0693
H -2.6332 1.1850 -1.5171
H -3.1123 1.1289 0.1896
H -2.7471 2.6791 -0.5922
H -1.4922 -0.4742 1.0028
H 0.5501 -1.4131 1.9256
H 0.2350 0.2052 2.4938
H 1.9903 1.1258 1.0434
H 2.5941 -0.1303 2.1012
H 3.6312 -0.4452 0.0090
H 2.4761 -1.7475 0.1343
H 1.8528 0.8794 -1.2718
H 2.6928 -0.4031 -2.1099
H 0.0985 -0.1459 -2.3680
H 0.8409 -1.7307 -2.3310
H 0.2173 -2.1227 -0.0693

Rotational constants (GHz): 0.726, 0.543, 0.400